Acidities, calculated (isolated molecules, 298.15 K, ±0.5 kcal/mol):

NC(=O)C1OC1O:

{"ion_formed": "NC(=O)C1OC1[O-]", "atom": "O", "deprotonation_enthalpy_kcal_per_mol": 339.9}
{"ion_formed": "[NH-]C(=O)C1OC1O", "atom": "N", "deprotonation_enthalpy_kcal_per_mol": 341.8}
{"ion_formed": "NC(=O)[C-]1OC1O", "atom": "C", "deprotonation_enthalpy_kcal_per_mol": 374.6}

NCC1OC1C1CO1:

{"ion_formed": "[NH-]CC1OC1C1CO1", "atom": "N", "deprotonation_enthalpy_kcal_per_mol": 388.5}

O=C(O)C1OC1C(F)F:

{"ion_formed": "O=C([O-])C1OC1C(F)F", "atom": "O", "deprotonation_enthalpy_kcal_per_mol": 328.9}
{"ion_formed": "O=C(O)[C-]1OC1C(F)F", "atom": "C", "deprotonation_enthalpy_kcal_per_mol": 363.7}